Geometry (computed, gas phase, Å, at the energy minimum)

NC(=O)/C(O)=C/C(=O)CCF, C6H8FNO3

19
C6H8FNO3
F 0.21 -0.20 4.53
N -0.10 0.42 -3.92
H 0.56 -1.66 3.20
C 0.21 0.24 2.22
H -1.11 -1.08 3.31
C -0.05 -0.31 0.85
O 0.56 2.15 -2.60
O -0.47 -1.12 -1.83
H -0.40 -0.53 -3.95
H 1.25 0.57 2.27
O -0.44 -1.47 0.70
C 0.17 0.57 -0.29
C -0.05 0.11 -1.54
H -0.41 1.13 2.37
H 0.51 1.58 -0.16
H 0.04 0.95 -4.76
C -0.07 -0.78 3.31
C 0.17 1.01 -2.73
H -0.57 -1.58 -0.96

Rotational constants (GHz): 3.282, 0.421, 0.375

NC(=O)/C(O)=C\C(=O)CCF, C6H8FNO3

19
C6H8FNO3
N 0.56 2.48 -0.86
O 1.85 1.30 2.23
C -1.69 -2.38 -1.16
C 0.52 -0.05 0.92
O -0.62 0.11 -1.19
H 0.62 3.34 -1.38
H 0.01 -2.60 0.13
H 0.67 -0.76 1.71
C -0.32 -0.52 -0.18
H 2.20 2.21 2.16
H 0.03 1.68 -1.20
O 1.87 3.33 0.78
H -1.12 -2.38 -2.09
C -0.83 -1.93 0.00
F -2.13 -3.67 -0.92
H -2.56 -1.74 -1.29
H -1.41 -1.98 0.93
C 1.14 1.14 1.12
C 1.20 2.42 0.29

Rotational constants (GHz): 2.940, 0.453, 0.395